## Reaction thermochemistry (computed, isolated molecules, 298.15 K, ±0.03 eV)

reaction: heat of reaction (eV); ΔG (eV)
CCc1cc(Br)ncn1 + ClCl (chlorine) = CCc1ncnc(Br)c1Cl + Cl (hydrogen chloride): -1.131; -1.100
CCc1cc(Br)ncn1 + ClCl (chlorine) = CC(Cl)c1cc(Br)ncn1 + Cl (hydrogen chloride): -1.252; -1.212
CCc1cc(Br)ncn1 + O[N+](=O)[O-] (nitric acid) = CCc1ncnc(Br)c1[N+](=O)[O-] + O (water): -0.901; -0.844
CCc1cc(Br)ncn1 + O[N+](=O)[O-] (nitric acid) = CCc1cc(Br)nc([N+](=O)[O-])n1 + O (water): -1.045; -0.994
CCc1cc(Br)ncn1 + ClCl (chlorine) = ClCCc1cc(Br)ncn1 + Cl (hydrogen chloride): -1.233; -1.196
CCc1cc(Br)ncn1 + Cl (hydrogen chloride) = CCc1cc(Cl)ncn1 + Br (hydrogen bromide): 0.019; 0.018
CCc1cc(Br)ncn1 + ClCl (chlorine) = CCc1cc(Br)nc(Cl)n1 + Cl (hydrogen chloride): -1.276; -1.253
Cc1cccc(C(=O)NCC(C)C)c1 + O[N+](=O)[O-] (nitric acid) = Cc1cc(C(=O)NCC(C)C)ccc1[N+](=O)[O-] + O (water): -1.214; -1.115
Cc1cccc(C(=O)NCC(C)C)c1 + O (water) = CC(C)CN + Cc1cccc(C(=O)O)c1: 0.275; 0.199
Cc1cccc(C(=O)NCC(C)C)c1 + ClCl (chlorine) = Cc1cccc(C(=O)NCC(C)(C)Cl)c1 + Cl (hydrogen chloride): -1.516; -1.462
Cc1cccc(C(=O)NCC(C)C)c1 + C (methane) = CCC (propane) + CCNC(=O)c1cccc(C)c1: 0.213; 0.119
Cc1cccc(C(=O)NCC(C)C)c1 + O[N+](=O)[O-] (nitric acid) = Cc1cccc(C(=O)NCC(C)C)c1[N+](=O)[O-] + O (water): -1.140; -1.055
Cc1cccc(C(=O)NCC(C)C)c1 + ClCl (chlorine) = Cc1cc(Cl)cc(C(=O)NCC(C)C)c1 + Cl (hydrogen chloride): -1.274; -1.247
Cc1cccc(C(=O)NCC(C)C)c1 + ClCl (chlorine) = Cc1ccc(Cl)c(C(=O)NCC(C)C)c1 + Cl (hydrogen chloride): -1.181; -1.148
Cc1cccc(C(=O)NCC(C)C)c1 + ClCl (chlorine) = Cc1cccc(C(=O)NC(Cl)C(C)C)c1 + Cl (hydrogen chloride): -1.356; -1.320
CCCNC(=O)C[N+](=O)[O-] + ClCl (chlorine) = O=C(C[N+](=O)[O-])NCCCCl + Cl (hydrogen chloride): -1.258; -1.208
CCCNC(=O)C[N+](=O)[O-] + 3 [H][H] (hydrogen) = CCCNC(=O)CN + 2 O (water): -4.653; -4.507
CCCNC(=O)C[N+](=O)[O-] + ClCl (chlorine) = CC(Cl)CNC(=O)C[N+](=O)[O-] + Cl (hydrogen chloride): -1.390; -1.342
CCCNC(=O)C[N+](=O)[O-] + O (water) = CCCN + O=C(O)C[N+](=O)[O-]: 0.476; 0.401
CCCNC(=O)C[N+](=O)[O-] + C (methane) = CCC (propane) + CNC(=O)C[N+](=O)[O-]: 0.217; 0.116
CCCNC(=O)C[N+](=O)[O-] + C (methane) = CCCNC(C)=O + C[N+](=O)[O-] (nitromethane): 0.064; -0.096
O=CCNC(=O)NCCl + CN (methylamine) = CN=CCNC(=O)NCCl + O (water): -0.264; -0.203
O=CCNC(=O)NCCl + O (water) = NCC=O + O=C(O)NCCl: 0.202; 0.129
O=CCNC(=O)NCCl + ClCl (chlorine) = O=CC(Cl)NC(=O)NCCl + Cl (hydrogen chloride): -1.154; -1.126
O=CCNC(=O)NCCl + C (methane) = CC=O (acetaldehyde) + CNC(=O)NCCl: 0.200; 0.100
O=CCNC(=O)NCCl + CO (methanol) = COC(O)CNC(=O)NCCl: -0.603; -0.012
O=CCNC(=O)NCCl + C (methane) = C=O (formaldehyde) + CCNC(=O)NCCl: 0.477; 0.405
O=CCNC(=O)NCCl + C#N (hydrogen cyanide) = N#CC(O)CNC(=O)NCCl: -0.650; -0.137
O=CCNC(=O)NCCl + O (water) = NCCl + O=CCNC(=O)O: 0.027; -0.033